Reaction energies (calculated, isolated molecules, 298.15 K, from a machine-learned potential, ±0.02 eV)

| reaction | heat of reaction (eV) | Gibbs energy of reaction (eV) |
| --- | --- | --- |
| FCSCS + ClCl (chlorine) -> FC(Cl)SCS + Cl (hydrogen chloride) | -1.185 | -1.159 |
| N#CCCSCCCO + C (methane) -> CCCO (1-propanol) + CSCCC#N | 0.222 | 0.054 |
| N#CCCSCCN + ClCl (chlorine) -> N#CCC(Cl)SCCN + Cl (hydrogen chloride) | -1.255 | -1.211 |
| N#CCCSCN + OO (hydrogen peroxide) -> N#CCCS(=O)CN + O (water) | -2.234 | -2.198 |
| N#CCSCBr + N (ammonia) -> N#CCSCN + Br (hydrogen bromide) | 0.093 | 0.110 |
| N#CCSCC(=O)O + OO (hydrogen peroxide) -> N#CCS(=O)CC(=O)O + O (water) | -2.139 | -2.062 |
| N#CCSCC(N)=O + ClCl (chlorine) -> N#CC(Cl)SCC(N)=O + Cl (hydrogen chloride) | -0.968 | -0.941 |
| N#CCSCC=O + CN (methylamine) -> CN=CCSCC#N + O (water) | -0.283 | -0.225 |
| N#CCSCCN + C (methane) -> C#N (hydrogen cyanide) + CCSCCN | 0.360 | 0.329 |
| N#CCSCN + ClCl (chlorine) -> N#CCSC(N)Cl + Cl (hydrogen chloride) | -1.351 | -1.324 |
| N#CCSCO -> N#CCSC=O + [H][H] (hydrogen) | 0.575 | 0.209 |
| N#CCSCS + ClCl (chlorine) -> N#CCSC(S)Cl + Cl (hydrogen chloride) | -1.105 | -1.083 |